Enthalpies of isomers (calculated, isolated molecules, 298.15 K, ±0.3 kcal/mol)

C13H21ClN4O2Si

isomer	ΔH relative to the lowest isomer listed (kcal/mol)
C[Si](C)(C)[C@H](N[C@@H]1CCOC1)c1ncc(Cl)nc1C(N)=O	0.9
C[Si](C)(C)[C@H](N[C@H]1CCOC1)c1ncc(Cl)nc1C(N)=O	0.0

C6H10ClO2P

isomer	ΔH relative to the lowest isomer listed (kcal/mol)
CP(C)COC(=O)/C=C\Cl	3.1
CP(C)COC(=O)/C=C/Cl	0.0